## Electron affinities of radicals, computed (isolated molecules, 298.15 K, ±0.02 eV)

| radical | anion | electron affinity (eV) |
| --- | --- | --- |
| COCNC(=O)[CH]C(C)(C)C | COCNC(=O)[CH-]C(C)(C)C | 1.764 |
| CN(C)C[C](C#N)c1ccc(F)cc1 | CN(C)C[C-](C#N)c1ccc(F)cc1 | 2.072 |
| CC(=O)COC(=O)[C](O)C(N)=O | CC(=O)COC(=O)[C-](O)C(N)=O | 2.361 |
| CC(=O)[CH]OC(=O)C(O)C(N)=O | CC(=O)[CH-]OC(=O)C(O)C(N)=O | 2.879 |
| COC[N]C(=O)CC(C)(C)C | COC[N-]C(=O)CC(C)(C)C | 2.929 |
| CC(=O)CC(=O)[CH]C(N)=O | CC(=O)CC(=O)[CH-]C(N)=O | 2.938 |
| [CH2]C(=O)COC(=O)C(O)C(N)=O | [CH2-]C(=O)COC(=O)C(O)C(N)=O | 2.986 |
| [CH2]C(=O)CC(=O)CC(N)=O | [CH2-]C(=O)CC(=O)CC(N)=O | 2.987 |
| [NH]C(=S)Cc1ccc(Cl)cc1 | [NH-]C(=S)Cc1ccc(Cl)cc1 | 3.050 |
| CC(=O)[CH]C(=O)CC(N)=O | CC(=O)[CH-]C(=O)CC(N)=O | 3.238 |
| [C]#CC(C=C)CC(C=C)CCl | [C-]#CC(C=C)CC(C=C)CCl | 3.303 |
| BrC1=N[N]C(Cc2ccccc2)=C1 | Brc1cc(Cc2ccccc2)[n-]n1 | 3.318 |
| CC(=O)COC(=O)C([O])C(N)=O | CC(=O)COC(=O)C([O-])C(N)=O | 3.334 |
| CC(=O)CC(=O)CC([NH])=O | CC(=O)CC(=O)CC([NH-])=O | 3.453 |
| CC(=O)COC(=O)C(O)C([NH])=O | CC(=O)COC(=O)C(O)C([NH-])=O | 3.771 |